## Geometry and vibrations of CC(=O)/C=C/c1cccc(-c2cccs2)c1, C14H12OS (computed, isolated molecules, Å, at the energy minimum)

Frequencies (harmonic, cm-1): 21, 31, 60, 80, 102, 128, 136, 145, 230, 250, 274, 281, 325, 413, 444, 469, 492, 540, 566, 581, 618, 630, 633, 698, 708, 709, 764, 802, 835, 843, 858, 864, 884, 913, 918, 924, 995, 1007, 1014, 1016, 1020, 1048, 1072, 1101, 1117, 1193, 1212, 1248, 1267, 1285, 1310, 1318, 1342, 1354, 1384, 1398, 1451, 1478, 1480, 1489, 1528, 1574, 1627, 1647, 1680, 1728, 3049, 3120, 3158, 3165, 3166, 3183, 3187, 3199, 3210, 3213, 3227, 3256
Zero-point energy: 136.8 kcal/mol
Entropy at 298.15 K (vibrations below 60 cm^-1 counted as 60): 512.5 J/(mol K)
Rotational constants (GHz): 1.099, 0.195, 0.168

28
CC(=O)/C=C/c1cccc(-c2cccs2)c1
C 1.651 4.235 -1.743
C 2.817 3.366 -1.340
O 3.964 3.744 -1.495
C 2.563 2.038 -0.747
C 1.337 1.534 -0.533
C 1.025 0.231 0.058
C 2.007 -0.620 0.577
C 1.647 -1.844 1.121
C 0.314 -2.238 1.161
C -0.683 -1.408 0.642
C -2.087 -1.828 0.672
C -2.592 -3.103 0.713
C -4.011 -3.141 0.730
C -4.565 -1.893 0.703
S -3.368 -0.673 0.660
C -0.308 -0.177 0.098
H 1.012 4.443 -0.885
H 2.036 5.166 -2.145
H 1.042 3.736 -2.496
H 3.460 1.490 -0.492
H 0.475 2.126 -0.820
H 3.046 -0.326 0.565
H 2.407 -2.492 1.531
H 0.044 -3.181 1.614
H -1.967 -3.983 0.707
H -4.592 -4.049 0.756
H -5.608 -1.626 0.709
H -1.068 0.473 -0.320